Computed reaction thermochemistry (isolated molecules, 298.15 K, from a machine-learned potential, ±0.6 kcal/mol)

{"reaction": "CN=C(CN)CC(C)=O + NO ⇌ CN=C(CN)CC(C)=NO + O", "heat_of_reaction_kcal_per_mol": -10.0, "gibbs_energy_of_reaction_kcal_per_mol": -7.8}
{"reaction": "CN=C(CN)CC(C)=O + C ⇌ CCN + CN=CCC(C)=O", "heat_of_reaction_kcal_per_mol": 6.1, "gibbs_energy_of_reaction_kcal_per_mol": 3.6}
{"reaction": "CN=C(CN)CC(C)=O + CO ⇌ CN=C(CN)CC(C)(O)OC", "heat_of_reaction_kcal_per_mol": -6.3, "gibbs_energy_of_reaction_kcal_per_mol": 7.6}
{"reaction": "CN=C(CN)CC(C)=O + C#N ⇌ CN=C(CN)CC(C)(O)C#N", "heat_of_reaction_kcal_per_mol": -14.5, "gibbs_energy_of_reaction_kcal_per_mol": -2.1}
{"reaction": "CN=C(CN)CC(F)F + ClCl ⇌ NCC(CC(F)F)=NCCl + Cl", "heat_of_reaction_kcal_per_mol": -28.4, "gibbs_energy_of_reaction_kcal_per_mol": -27.2}
{"reaction": "CN=C(CN)CC(F)F + C ⇌ CCC(CN)=NC + FCF", "heat_of_reaction_kcal_per_mol": 8.3, "gibbs_energy_of_reaction_kcal_per_mol": 6.3}
{"reaction": "CN=C(CN)CC(F)F + C ⇌ CCN + CN=CCC(F)F", "heat_of_reaction_kcal_per_mol": 4.7, "gibbs_energy_of_reaction_kcal_per_mol": 2.7}
{"reaction": "CN=C(CN)CC(F)F + [H][H] ⇌ CNC(CN)CC(F)F", "heat_of_reaction_kcal_per_mol": -20.6, "gibbs_energy_of_reaction_kcal_per_mol": -11.5}
{"reaction": "CN=C(CO)CC#N + [H][H] ⇌ CNC(CO)CC#N", "heat_of_reaction_kcal_per_mol": -23.3, "gibbs_energy_of_reaction_kcal_per_mol": -13.9}
{"reaction": "CN=C(CO)CC#N + O ⇌ CN=C(CO)CC(N)=O", "heat_of_reaction_kcal_per_mol": -20.4, "gibbs_energy_of_reaction_kcal_per_mol": -8.3}
{"reaction": "CN=C(CO)CC#N + ClCl ⇌ N#CCC(CO)=NCCl + Cl", "heat_of_reaction_kcal_per_mol": -26.5, "gibbs_energy_of_reaction_kcal_per_mol": -25.4}
{"reaction": "CN=C(CO)CC#N + ClCl ⇌ CN=C(CO)C(Cl)C#N + Cl", "heat_of_reaction_kcal_per_mol": -21.0, "gibbs_energy_of_reaction_kcal_per_mol": -20.5}
{"reaction": "CN=C(CO)CC(=O)O + [H][H] ⇌ CNC(CO)CC(=O)O", "heat_of_reaction_kcal_per_mol": -22.2, "gibbs_energy_of_reaction_kcal_per_mol": -12.6}
{"reaction": "CN=C(CO)CC(=O)O + ClCl ⇌ CN=C(CC(=O)O)C(O)Cl + Cl", "heat_of_reaction_kcal_per_mol": -33.3, "gibbs_energy_of_reaction_kcal_per_mol": -32.7}
{"reaction": "CN=C(CO)CC(=O)O ⇌ CN=C(C=O)CC(=O)O + [H][H]", "heat_of_reaction_kcal_per_mol": 18.6, "gibbs_energy_of_reaction_kcal_per_mol": 9.9}
{"reaction": "CN=C(CO)CC(=O)O + C ⇌ CCO + CN=CCC(=O)O", "heat_of_reaction_kcal_per_mol": 6.5, "gibbs_energy_of_reaction_kcal_per_mol": 3.9}
{"reaction": "CN=C(CS(C)=O)OC + ClCl ⇌ COC(CS(C)=O)=NCCl + Cl", "heat_of_reaction_kcal_per_mol": -30.8, "gibbs_energy_of_reaction_kcal_per_mol": -29.6}
{"reaction": "CN=C(CS(C)=O)OC + ClCl ⇌ CN=C(OC)C(Cl)S(C)=O + Cl", "heat_of_reaction_kcal_per_mol": -24.2, "gibbs_energy_of_reaction_kcal_per_mol": -23.5}
{"reaction": "CN=C(CS(C)=O)OC + [H][H] ⇌ CNC(CS(C)=O)OC", "heat_of_reaction_kcal_per_mol": -13.4, "gibbs_energy_of_reaction_kcal_per_mol": -5.1}
{"reaction": "CN=C(CS(C)=O)OC + C ⇌ CCS(C)=O + CN=COC", "heat_of_reaction_kcal_per_mol": 4.8, "gibbs_energy_of_reaction_kcal_per_mol": 2.7}
{"reaction": "CN=C(CS)OC + ClCl ⇌ COC(CS)=NCCl + Cl", "heat_of_reaction_kcal_per_mol": -30.1, "gibbs_energy_of_reaction_kcal_per_mol": -29.1}
{"reaction": "CN=C(CS)OC + ClCl ⇌ CN=C(OC)C(S)Cl + Cl", "heat_of_reaction_kcal_per_mol": -25.2, "gibbs_energy_of_reaction_kcal_per_mol": -24.3}
{"reaction": "CN=C(CS)OC + [H][H] ⇌ CNC(CS)OC", "heat_of_reaction_kcal_per_mol": -15.3, "gibbs_energy_of_reaction_kcal_per_mol": -6.2}
{"reaction": "CN=C(CS)OC + C ⇌ CCS + CN=COC", "heat_of_reaction_kcal_per_mol": 4.8, "gibbs_energy_of_reaction_kcal_per_mol": 3.2}
{"reaction": "CN=C(F)CCCl + C ⇌ CCCl + CN=C(C)F", "heat_of_reaction_kcal_per_mol": 0.9, "gibbs_energy_of_reaction_kcal_per_mol": -1.2}
{"reaction": "CN=C(F)CCCl + C ⇌ CCC(F)=NC + CCl", "heat_of_reaction_kcal_per_mol": 3.8, "gibbs_energy_of_reaction_kcal_per_mol": 2.2}
{"reaction": "CN=C(F)CCCl + O ⇌ CN=C(F)CCO + Cl", "heat_of_reaction_kcal_per_mol": 2.4, "gibbs_energy_of_reaction_kcal_per_mol": 3.3}
{"reaction": "CN=C(N)CF + ClCl ⇌ NC(CF)=NCCl + Cl", "heat_of_reaction_kcal_per_mol": -31.5, "gibbs_energy_of_reaction_kcal_per_mol": -30.8}
{"reaction": "CN=C(N)CF + [H][H] ⇌ CNC(N)CF", "heat_of_reaction_kcal_per_mol": -13.2, "gibbs_energy_of_reaction_kcal_per_mol": -4.3}
{"reaction": "CN=C(N)CF + C ⇌ CCF + CN=CN", "heat_of_reaction_kcal_per_mol": 4.8, "gibbs_energy_of_reaction_kcal_per_mol": 2.9}
{"reaction": "CN=C(N)CF + ClCl ⇌ CN=C(N)C(F)Cl + Cl", "heat_of_reaction_kcal_per_mol": -29.1, "gibbs_energy_of_reaction_kcal_per_mol": -28.6}